## Geometry and vibrations (computed, gas phase, Å, at the energy minimum)

### CO/C=C(/C)c1ccco1, C8H10O2

20
CO/C=C(/C)c1ccco1 C8H10O2
C 1.167 2.936 -0.891
O 0.753 1.722 -0.286
C 0.244 0.822 -1.165
C -0.247 -0.368 -0.784
C -0.784 -1.316 -1.817
C -0.275 -0.784 0.603
C 0.124 -0.227 1.786
C -0.184 -1.178 2.806
C -0.746 -2.239 2.178
O -0.812 -2.022 0.839
H 1.578 3.556 -0.101
H 0.320 3.448 -1.351
H 1.934 2.752 -1.644
H 0.260 1.112 -2.209
H -1.833 -1.545 -1.633
H -0.693 -0.883 -2.811
H -0.242 -2.261 -1.800
H 0.580 0.738 1.897
H -0.009 -1.083 3.863
H -1.133 -3.181 2.520

Harmonic vibrations (cm^-1): 31, 69, 130, 160, 177, 204, 238, 313, 352, 378, 501, 581, 609, 642, 695, 743, 814, 827, 881, 900, 926, 1011, 1033, 1049, 1070, 1103, 1131, 1184, 1191, 1197, 1249, 1258, 1299, 1394, 1415, 1430, 1481, 1484, 1505, 1508, 1514, 1539, 1617, 1712, 3021, 3042, 3090, 3106, 3128, 3156, 3162, 3260, 3288, 3297
Zero-point energy: 431.2 kJ/mol
Entropy at 298.15 K (vibrations below 60 cm^-1 counted as 60): 412.3 J/(mol K)
Rotational constants (GHz): 2.397, 0.914, 0.667

### COC/C(C)=C/CN, C6H13NO

21
COC/C(C)=C/CN C6H13NO
C -1.439 0.760 -2.387
O -0.653 1.779 -1.811
C -0.554 1.646 -0.404
C 0.241 0.439 0.019
C 1.618 0.367 -0.568
C -0.308 -0.452 0.853
C 0.323 -1.682 1.423
N 0.233 -1.637 2.886
H -0.999 -0.229 -2.234
H -2.448 0.758 -1.963
H -1.498 0.967 -3.451
H -1.553 1.610 0.043
H -0.055 2.557 -0.070
H 2.195 -0.475 -0.198
H 2.166 1.286 -0.351
H 1.558 0.293 -1.654
H -1.323 -0.272 1.195
H -0.244 -2.555 1.093
H 1.343 -1.803 1.051
H 0.606 -2.487 3.287
H 0.792 -0.872 3.240

Harmonic vibrations (cm^-1): 41, 68, 95, 109, 148, 192, 242, 284, 308, 364, 422, 471, 494, 621, 785, 845, 891, 940, 961, 989, 1041, 1056, 1074, 1144, 1147, 1174, 1186, 1223, 1242, 1310, 1316, 1373, 1394, 1422, 1434, 1476, 1485, 1493, 1494, 1499, 1517, 1518, 1656, 1731, 2998, 3003, 3022, 3038, 3057, 3059, 3078, 3095, 3140, 3141, 3146, 3500, 3589
Zero-point energy: 493.7 kJ/mol
Entropy at 298.15 K (vibrations below 60 cm^-1 counted as 60): 416.6 J/(mol K)
Rotational constants (GHz): 4.104, 0.934, 0.881

### COC/C(C)=C\N, C5H11NO

18
COC/C(C)=C\N C5H11NO
C 1.693 -1.306 0.291
O 1.429 -0.111 0.993
C 0.036 0.076 1.222
C -0.780 0.282 -0.028
C -2.053 -0.497 -0.164
C -0.390 1.163 -0.961
N 0.737 1.976 -0.874
H 2.772 -1.388 0.191
H 1.317 -2.172 0.845
H 1.234 -1.296 -0.701
H -0.023 0.953 1.870
H -0.353 -0.783 1.780
H -2.584 -0.227 -1.075
H -1.860 -1.572 -0.188
H -2.725 -0.315 0.679
H -1.001 1.322 -1.841
H 1.089 2.295 -1.759
H 1.463 1.599 -0.282

Harmonic vibrations (cm^-1): 40, 117, 181, 198, 234, 282, 332, 337, 381, 436, 526, 604, 694, 845, 887, 942, 982, 1020, 1073, 1135, 1144, 1184, 1200, 1227, 1306, 1329, 1388, 1408, 1422, 1473, 1486, 1494, 1499, 1508, 1520, 1658, 1740, 2997, 3001, 3013, 3062, 3064, 3069, 3112, 3138, 3171, 3548, 3671
Zero-point energy: 419.1 kJ/mol
Entropy at 298.15 K (vibrations below 60 cm^-1 counted as 60): 375.7 J/(mol K)
Rotational constants (GHz): 2.994, 2.322, 1.598

### COC/C(C)=C\P(C)C, C7H15OP

24
COC/C(C)=C\P(C)C C7H15OP
C 0.612 0.250 -2.742
O -0.053 1.456 -2.433
C -0.814 1.349 -1.240
C 0.065 1.262 -0.019
C 0.970 2.441 0.181
C 0.066 0.215 0.819
P -0.924 -1.299 0.646
C 0.457 -2.514 0.709
C -1.498 -1.455 2.386
H 1.354 -0.009 -1.981
H 1.112 0.397 -3.695
H -0.099 -0.577 -2.829
H -1.487 0.490 -1.297
H -1.409 2.262 -1.194
H 1.599 2.583 -0.697
H 0.383 3.355 0.299
H 1.603 2.315 1.057
H 0.738 0.256 1.677
H 1.025 -2.467 -0.219
H 0.050 -3.520 0.809
H 1.129 -2.319 1.546
H -2.246 -0.692 2.596
H -1.960 -2.432 2.524
H -0.674 -1.350 3.094

Harmonic vibrations (cm^-1): 21, 42, 100, 101, 164, 167, 187, 201, 211, 232, 269, 300, 332, 379, 408, 453, 602, 689, 723, 759, 817, 840, 870, 896, 929, 947, 967, 988, 1060, 1086, 1136, 1181, 1188, 1225, 1314, 1320, 1326, 1340, 1396, 1412, 1466, 1467, 1476, 1476, 1481, 1482, 1493, 1496, 1503, 1519, 1677, 2997, 3022, 3025, 3032, 3034, 3055, 3078, 3091, 3098, 3110, 3112, 3126, 3130, 3131, 3140
Zero-point energy: 546.1 kJ/mol
Entropy at 298.15 K (vibrations below 60 cm^-1 counted as 60): 460.3 J/(mol K)
Rotational constants (GHz): 2.037, 0.784, 0.679

### COC/C=C(/C)Br, C5H9BrO

16
COC/C=C(/C)Br C5H9BrO
C 2.171 -0.862 0.505
O 1.129 -1.811 0.609
C -0.100 -1.209 0.971
C -0.690 -0.433 -0.164
C -0.965 0.869 -0.216
C -1.548 1.589 -1.385
Br -0.629 2.012 1.271
H 3.071 -1.409 0.240
H 1.962 -0.116 -0.265
H 2.325 -0.347 1.457
H -0.763 -2.032 1.236
H 0.029 -0.571 1.849
H -0.901 -1.000 -1.065
H -2.501 2.046 -1.119
H -1.706 0.891 -2.206
H -0.882 2.384 -1.716

Harmonic vibrations (cm^-1): 28, 92, 136, 191, 203, 246, 294, 366, 429, 472, 497, 588, 834, 946, 960, 1034, 1068, 1098, 1130, 1174, 1187, 1224, 1294, 1332, 1399, 1418, 1478, 1479, 1496, 1497, 1502, 1517, 1713, 3004, 3037, 3042, 3063, 3099, 3117, 3131, 3143, 3149
Zero-point energy: 347.6 kJ/mol
Entropy at 298.15 K (vibrations below 60 cm^-1 counted as 60): 392.6 J/(mol K)
Rotational constants (GHz): 2.595, 1.009, 0.834

### COC/C=C(\C)Br, C5H9BrO

16
COC/C=C(\C)Br C5H9BrO
C -1.371 -0.829 -1.493
O -1.757 0.459 -1.064
C -0.714 1.130 -0.384
C -0.458 0.537 0.970
C 0.684 -0.020 1.368
C 1.962 -0.192 0.618
Br 0.774 -0.714 3.142
H -0.520 -0.773 -2.180
H -2.221 -1.259 -2.014
H -1.101 -1.472 -0.651
H 0.191 1.140 -0.999
H -1.056 2.158 -0.271
H -1.296 0.561 1.655
H 1.873 0.171 -0.403
H 2.242 -1.245 0.593
H 2.768 0.348 1.114

Harmonic vibrations (cm^-1): 36, 74, 132, 176, 215, 247, 316, 343, 375, 430, 525, 652, 857, 945, 957, 1008, 1066, 1080, 1132, 1162, 1186, 1223, 1307, 1347, 1400, 1422, 1477, 1482, 1488, 1498, 1508, 1519, 1705, 2996, 3028, 3048, 3060, 3098, 3115, 3143, 3144, 3181
Zero-point energy: 347.5 kJ/mol
Entropy at 298.15 K (vibrations below 60 cm^-1 counted as 60): 396.2 J/(mol K)
Rotational constants (GHz): 3.835, 0.708, 0.677